Calculated geometry and vibrations (gas phase, Å, at the energy minimum)

**CN[C@]1(S(N)(=O)=O)CCCC[C@H](NOC(C)=O)C1, C10H21N3O4S**

Harmonic vibrations (cm^-1): 54, 75, 85, 92, 100, 110, 114, 153, 181, 186, 192, 221, 239, 255, 290, 297, 304, 310, 317, 334, 349, 354, 412, 439, 458, 477, 490, 513, 534, 547, 587, 610, 628, 673, 690, 746, 797, 830, 862, 866, 871, 885, 908, 930, 964, 1002, 1016, 1032, 1049, 1055, 1074, 1092, 1100, 1106, 1130, 1146, 1159, 1160, 1171, 1186, 1216, 1240, 1258, 1273, 1281, 1311, 1321, 1346, 1356, 1367, 1379, 1395, 1400, 1403, 1408, 1422, 1466, 1486, 1488, 1491, 1494, 1496, 1499, 1508, 1514, 1518, 1519, 1545, 1590, 1792, 3004, 3025, 3030, 3038, 3042, 3055, 3065, 3071, 3075, 3084, 3107, 3107, 3114, 3125, 3135, 3150, 3176, 3472, 3474, 3531, 3634
Zero-point energy: 874 kJ/mol
Entropy at 298.15 K (vibrations below 60 cm^-1 counted as 60): 577.0 J/(mol K)
Rotational constants (GHz): 0.469, 0.390, 0.286

39
C10H21N3O4S
H 2.1242 -0.7825 2.6012
N -0.0259 -0.7488 2.4735
C -1.7068 0.5359 1.3319
H -2.2484 -0.7995 -2.5508
H -1.8787 0.8487 2.3628
C 3.5569 0.6620 -2.1280
H -3.9745 -0.9982 -0.8020
H -1.8967 -2.0693 -1.3829
S 0.8761 1.4565 1.2635
C -3.0611 -0.4357 -0.6006
C -0.5822 -0.3892 -1.2729
H -0.1850 -0.1373 3.2642
O 2.1668 0.9939 0.8301
H 0.1913 3.4451 0.5778
C -1.9670 -0.9836 -1.5121
C 1.2525 -1.4390 2.6368
N 0.3013 2.5292 0.1697
C 0.0240 -0.8747 0.0452
C 2.0699 0.6225 -2.2946
O 1.3511 1.5845 -2.4046
H -2.4890 -1.4797 1.2226
H 3.7609 0.7995 -1.0668
N 0.2011 -0.7777 -2.4638
O 1.6264 -0.6461 -2.2473
H 0.1487 -1.7893 -2.5510
H 1.2297 -1.9433 3.6002
H -1.8002 1.4290 0.7152
H 3.9474 1.5137 -2.6759
C -0.2733 -0.0005 1.2619
H 1.3637 -2.2018 1.8699
O 0.7242 2.0739 2.5499
H -0.3615 -1.8716 0.2733
H -3.6963 -0.2342 1.4235
H 0.7907 2.5077 -0.7193
C -2.7706 -0.4750 0.8995
H 1.1031 -0.9620 -0.0576
H -0.6434 0.6970 -1.2951
H -3.2687 0.6002 -0.8818
H 4.0192 -0.2601 -2.4656

**CN[C@]1(S(N)(=O)=O)CCCNC1, C6H15N3O2S**

Harmonic vibrations (cm^-1): 60, 116, 126, 156, 185, 195, 229, 245, 278, 300, 318, 326, 365, 411, 429, 445, 502, 533, 545, 587, 647, 681, 780, 805, 844, 864, 891, 898, 944, 990, 1003, 1038, 1063, 1082, 1114, 1139, 1156, 1167, 1178, 1183, 1226, 1250, 1285, 1330, 1347, 1360, 1380, 1385, 1393, 1393, 1465, 1483, 1489, 1493, 1500, 1513, 1515, 1518, 1542, 1589, 3025, 3034, 3039, 3047, 3052, 3086, 3095, 3105, 3108, 3112, 3131, 3510, 3528, 3532, 3646
Zero-point energy: 612 kJ/mol
Entropy at 298.15 K (vibrations below 60 cm^-1 counted as 60): 452.8 J/(mol K)
Rotational constants (GHz): 1.298, 0.693, 0.615

27
C6H15N3O2S
H -1.3435 2.5354 -2.1526
N -0.6339 1.8200 -2.2211
C -1.1123 0.0596 0.4299
S 0.3908 1.9003 -0.9293
C 0.5784 -0.8215 -1.1992
H -1.6081 -2.3324 -0.9194
H -0.1178 -0.7067 -2.0310
H 1.5909 -0.6885 -1.5811
C 1.1617 0.9233 2.1123
C 0.2886 0.2605 -0.1399
H 2.0667 0.7811 2.6981
N 1.3212 0.1755 0.8667
C -0.8875 -2.3811 -0.0980
H -0.1262 1.8611 -3.0934
H -2.2944 -1.5172 1.2970
H 2.2128 0.3907 0.4382
N 0.4398 -2.1642 -0.6656
H 0.9923 1.9927 1.9757
H 0.3336 0.5108 2.6856
H 1.1285 -2.2790 0.0691
C -1.2648 -1.3594 0.9710
O 1.7271 2.0202 -1.4359
H -0.9266 -3.3921 0.3059
H -0.6201 -1.4947 1.8416
H -1.8264 0.2160 -0.3823
O -0.1464 2.8815 -0.0336
H -1.3240 0.8080 1.1913

**CN[C@]1(S)[C@H](C(=O)O)CC[C@@H]1C(F)F, C8H13F2NO2S**

Harmonic vibrations (cm^-1): 55, 69, 93, 107, 149, 154, 186, 206, 211, 249, 266, 297, 311, 327, 358, 398, 428, 450, 493, 564, 594, 613, 628, 654, 716, 778, 805, 832, 860, 890, 926, 938, 1006, 1022, 1044, 1077, 1099, 1110, 1121, 1138, 1159, 1165, 1190, 1220, 1244, 1262, 1275, 1301, 1313, 1333, 1355, 1360, 1391, 1413, 1457, 1460, 1500, 1505, 1513, 1514, 1544, 1816, 2698, 3014, 3076, 3079, 3081, 3097, 3111, 3127, 3144, 3152, 3158, 3527, 3764
Zero-point energy: 565 kJ/mol
Entropy at 298.15 K (vibrations below 60 cm^-1 counted as 60): 492.6 J/(mol K)
Rotational constants (GHz): 0.665, 0.580, 0.502

27
C8H13F2NO2S
C -0.4141 -0.3213 -0.4431
H 0.9558 -1.9410 -0.9436
N -1.2846 -0.6709 0.6440
S -1.0260 -0.8679 -2.1188
C 0.9704 -1.0441 -0.3247
C 2.0229 -0.0251 -0.7971
H 0.8753 -2.9487 2.2343
H 0.9959 1.0544 -2.3738
C -2.6636 -0.2096 0.5399
O 1.8276 -0.9126 1.9439
H -2.0109 0.0306 -2.2378
H 2.6344 0.2627 0.0567
C 1.2438 1.1846 -1.3236
F -1.0236 2.1175 1.4380
H -3.1910 -0.6439 -0.3143
C -0.0507 1.1821 -0.5090
H 1.7939 2.1141 -1.2144
H -1.2827 -1.6770 0.7532
H 2.6812 -0.4517 -1.5499
H -2.6885 0.8729 0.4620
C 1.2246 -1.5110 1.0936
C 0.1682 1.7783 0.8759
O 0.6966 -2.7352 1.3092
H 0.7011 1.1340 1.5702
H -0.8357 1.7714 -0.9837
F 0.8663 2.9455 0.7616
H -3.1866 -0.4881 1.4514

**CN[C@]1(S)C[C@H](/C=N/c2ccccc2)C[C@@H](NC(C)=O)C1, C16H23N3OS**

Harmonic vibrations (cm^-1): 25, 30, 40, 56, 60, 80, 85, 102, 110, 137, 149, 162, 199, 215, 229, 243, 258, 265, 291, 319, 362, 379, 391, 417, 422, 439, 475, 492, 508, 534, 542, 552, 567, 618, 626, 654, 672, 706, 718, 754, 779, 841, 848, 850, 860, 887, 900, 906, 924, 947, 970, 980, 983, 1002, 1011, 1016, 1022, 1041, 1047, 1061, 1077, 1098, 1104, 1124, 1142, 1151, 1170, 1171, 1179, 1188, 1195, 1245, 1266, 1271, 1279, 1299, 1308, 1314, 1322, 1348, 1351, 1371, 1384, 1390, 1399, 1413, 1414, 1458, 1476, 1481, 1481, 1485, 1494, 1495, 1500, 1509, 1526, 1534, 1547, 1628, 1646, 1705, 1737, 2687, 2998, 3010, 3018, 3030, 3032, 3049, 3055, 3079, 3084, 3095, 3099, 3106, 3137, 3138, 3148, 3179, 3186, 3194, 3202, 3210, 3528, 3590
Zero-point energy: 977 kJ/mol
Entropy at 298.15 K (vibrations below 60 cm^-1 counted as 60): 639.2 J/(mol K)
Rotational constants (GHz): 0.382, 0.145, 0.117

44
C16H23N3OS
H 0.7134 1.7881 0.4377
C -0.1979 -1.5467 0.5134
C 0.5352 0.8214 0.9079
H 2.7411 0.8539 3.3843
S 3.2044 0.4892 0.4695
N 2.0525 -2.5113 0.2280
C 1.9539 -3.7117 -0.3972
C -3.9912 2.1981 -0.7165
H 0.8623 -0.3316 -0.8854
H -5.9976 2.9133 -0.9234
H 2.7417 -1.8420 -0.0728
H -0.5418 -2.2756 -0.2210
H 2.3777 3.1018 3.5556
C 0.0756 -0.1882 -0.1336
H -0.2640 0.9713 1.6374
C 2.1069 2.6326 2.6129
H 0.7784 -2.9901 1.7464
H 0.8991 -1.0107 3.0178
O 1.0583 -4.5054 -0.1550
H -3.9741 2.2710 0.3617
N -1.7333 1.3668 -0.5977
C 3.0435 -4.0150 -1.3966
C -1.1405 0.2758 -0.8726
C -2.8497 1.6520 -2.7692
H 3.6957 -3.1646 -1.5844
C 1.0558 -2.0913 1.1964
H 4.1247 -0.0055 1.3078
H -1.9544 1.3273 -3.2820
H 2.5564 -1.4304 2.6042
N 1.9623 1.2019 2.8407
C -5.1182 2.5588 -1.4421
H 3.6384 -4.8432 -1.0163
H -3.9599 1.9808 -4.5715
H 2.5837 -4.3363 -2.3275
C -2.8584 1.7213 -1.3759
C -3.9764 2.0305 -3.4917
C 1.7707 0.3643 1.6843
H -1.5138 -0.3961 -1.6546
C -5.1155 2.4767 -2.8322
H 2.8668 2.8765 1.8642
H -5.9891 2.7708 -3.3957
H -0.9890 -1.4298 1.2598
C 1.6096 -1.0737 2.1907
H 1.1570 3.0552 2.2942